**Electron affinities of radicals (calculated, gas phase, 298.15 K, machine-learned potential, ±0.5 kcal/mol)**

radical: anion | electron affinity (kcal/mol)
- COC(=O)[CH]C=NCO: COC(=O)[CH-]C=NCO | 59.7
- COC(=O)CC=NC[O]: COC(=O)CC=NC[O-] | 55.9
- COC(=O)[CH]C=NCS: COC(=O)[CH-]C=NCS | 57.7
- COC(=O)CC=NC[S]: COC(=O)CC=NC[S-] | 53.8
- COC(=O)[CH]N=CCO: COC(=O)[CH-]N=CCO | 46.4
- COC(=O)CN=CC[O]: COC(=O)CN=CC[O-] | 56.5
- COCC=N[CH]C=O: COCC=N[CH-]C=O | 50.4
- COCC=NCC[NH]: COCC=NCC[NH-] | 25.1